**Computed enthalpies of isomers of C16H22N2O3S (gas phase, 298.15 K, machine-learned potential, ±0.3 kcal/mol)**

isomer: enthalpy above the lowest of these (kcal/mol)
- N#C[C@@H]1CC[C@@H]2O[C@@H](CN)CC[C@]12CC(=O)[C@H]1CO[C@@H]2S[C@@H]21: 0.0
- N#C[C@@H]1CC[C@@H]2O[C@@H](CN)CC[C@@]12CC(=O)[C@H]1CO[C@H]2S[C@@H]12: 5.1
- N#C[C@@H]1CC[C@@H]2O[C@@H](CN)CC[C@@]12CC(=O)[C@H]1CO[C@@H]2S[C@@H]21: 5.4